**Geometry, calculated (gas phase, Å, at the energy minimum)**

COc1ccc(-c2cc(C(C)(C)C)no2)cc1, C14H17NO2:

Rotational constants (GHz): 1.751, 0.174, 0.164

34
COc1ccc(-c2cc(C(C)(C)C)no2)cc1
C 1.16 0.86 3.95
N 2.29 -0.05 0.78
C -2.97 -0.61 -2.00
H -2.38 0.44 -0.25
H 0.71 -1.73 -2.25
H 4.02 1.51 2.11
C 1.47 0.66 1.51
H 0.09 1.03 3.83
C -0.32 -1.42 -2.18
H -2.39 -2.15 -5.63
O -3.53 -1.80 -3.93
H -4.00 -0.31 -1.95
C 1.67 2.88 2.56
C -0.71 -0.60 -1.13
C -1.23 -1.84 -3.14
H 2.00 3.42 3.45
H -4.05 -2.80 -5.60
C 0.15 0.63 0.98
H 3.66 0.10 3.09
C -2.05 -0.20 -1.06
C 1.94 1.38 2.74
C -3.15 -2.63 -5.01
H 1.49 1.39 4.85
O 1.52 -0.57 -0.27
H 2.21 3.27 1.70
C 0.25 -0.15 -0.13
H 1.33 -0.20 4.09
C 3.44 1.15 2.96
H -0.73 1.12 1.36
H 0.61 3.07 2.41
C -2.56 -1.44 -3.06
H -2.77 -3.59 -4.65
H -0.89 -2.48 -3.94
H 3.75 1.69 3.85

COc1ccc(-c2cc(CF)no2)cc1, C11H10FNO2:

Rotational constants (GHz): 2.342, 0.226, 0.209

25
COc1ccc(-c2cc(CF)no2)cc1
C -0.14 2.97 3.93
C -0.02 -0.64 -1.40
F -0.76 -3.96 -3.89
H 0.79 -0.76 3.15
C 0.17 -1.91 -1.85
H -1.17 3.17 3.64
H 0.53 3.63 3.37
C -0.32 1.31 0.10
O 0.20 1.61 3.73
N -0.35 -0.59 -3.61
H -0.32 -2.51 -5.23
C -0.28 1.90 1.36
H 0.41 -2.79 -1.28
H 1.05 -3.25 -4.38
H 0.71 -1.81 0.91
C -0.05 -1.81 -3.24
H -0.56 2.94 1.47
H -0.02 3.15 5.00
C 0.43 -0.77 1.03
H -0.64 1.90 -0.75
C 0.03 -2.88 -4.27
C 0.48 -0.20 2.28
C 0.12 1.14 2.46
C 0.03 -0.02 -0.08
O -0.33 0.16 -2.44

COc1ccc(-c2cc(Cl)on2)cc1, C10H8ClNO2:

Rotational constants (GHz): 2.577, 0.225, 0.207

22
COc1ccc(-c2cc(Cl)on2)cc1
O -3.03 1.22 -0.81
C -0.70 1.35 -0.12
C -1.84 0.64 -0.50
H 3.31 0.11 0.98
H -2.39 3.09 -1.44
C -1.80 -0.75 -0.57
O 3.10 -3.13 0.71
C 3.78 -2.02 0.98
C 3.01 -0.91 0.83
C 0.47 0.65 0.18
C -3.09 2.63 -0.75
H -2.70 -1.28 -0.86
C 1.76 -1.45 0.43
H -2.90 2.99 0.26
H -0.70 2.43 -0.06
C 0.52 -0.73 0.11
C -0.64 -1.43 -0.27
H 1.35 1.21 0.47
Cl 5.40 -2.21 1.43
N 1.80 -2.77 0.36
H -0.61 -2.51 -0.32
H -4.11 2.89 -1.04